Reaction energies (computed, gas phase, 298.15 K, ±3 kJ/mol)

reaction: type | ΔH (kJ/mol) | Gibbs energy of reaction (kJ/mol)
COCOCCc1ccccc1 + O[N+](=O)[O-] = COCOCCc1cccc([N+](=O)[O-])c1 + O: nitration of the aromatic ring with nitric acid | -125 | -121
CCC1COOO1 + ClCl = CCC1(Cl)COOO1 + Cl: chlorination of a saturated carbon | -125 | -123
CCC=CC(=O)CN + C#N = CCC=CC(O)(C#N)CN: addition of hydrogen cyanide to the carbonyl group | -39 | 12
Cc1ccc(CC#CCF)cc1 + O[N+](=O)[O-] = Cc1ccc(CC#CCF)cc1[N+](=O)[O-] + O: nitration of the aromatic ring with nitric acid | -123 | -112